A distorted molecule, calculated positions (Å), relaxed positions (Å), forces (eV/Å, ±0.009) and work on the way back, half of force times distance (eV). Atoms in the order of the SMILES, hydrogens last

COCCC(=N)[S@](C)=O:

Positions:
C1 -2.069 -0.470 1.673
O2 -0.937 -0.730 0.871
C3 0.266 -0.402 1.534
C4 1.392 -0.494 0.526
C5 1.529 0.710 -0.503
N6 2.449 1.257 -0.791
S7 -0.170 1.241 -1.219
C8 -0.458 -0.228 -2.223
O9 0.305 2.303 -2.143
H10 -2.135 0.594 1.919
H11 -2.033 -1.049 2.600
H12 -2.945 -0.762 1.102
H13 0.440 -1.096 2.363
H14 0.201 0.610 1.950
H15 2.358 -0.483 1.029
H16 1.300 -1.445 -0.002
H17 2.199 1.987 -1.475
H18 -0.663 -1.069 -1.568
H19 -1.323 -0.008 -2.842
H20 0.419 -0.393 -2.845

Relaxed positions:
C1 -2.069 -0.470 1.673
O2 -0.937 -0.730 0.871
C3 0.266 -0.402 1.534
C4 1.392 -0.494 0.526
C5 1.404 0.634 -0.464
N6 2.449 1.257 -0.791
S7 -0.170 1.241 -1.219
C8 -0.458 -0.228 -2.223
O9 0.305 2.303 -2.143
H10 -2.135 0.594 1.919
H11 -2.033 -1.049 2.600
H12 -2.945 -0.762 1.102
H13 0.440 -1.096 2.363
H14 0.201 0.610 1.950
H15 2.358 -0.483 1.029
H16 1.300 -1.445 -0.002
H17 2.199 1.987 -1.475
H18 -0.663 -1.069 -1.568
H19 -1.323 -0.008 -2.842
H20 0.419 -0.393 -2.845

Forces:
C1 0.021 0.021 -0.025
O2 -0.023 -0.016 0.041
C3 0.024 0.295 -0.298
C4 0.802 0.980 -0.706
C5 -14.052 -9.922 5.750
N6 12.250 7.850 -4.357
S7 0.345 0.076 0.164
C8 0.131 -0.002 0.059
O9 0.113 0.424 -0.357
H10 0.000 -0.016 -0.001
H11 0.000 -0.007 0.020
H12 -0.005 -0.002 0.000
H13 0.032 -0.016 -0.023
H14 -0.021 0.003 0.022
H15 0.012 -0.183 0.175
H16 0.033 0.146 -0.138
H17 0.347 0.409 -0.290
H18 0.003 -0.010 -0.006
H19 0.003 0.006 -0.002
H20 -0.014 -0.036 -0.028

Work:
C1 0.000
O2 0.000
C3 0.000
C4 0.000
C5 1.367
N6 0.000
S7 0.000
C8 0.000
O9 0.000
H10 0.000
H11 0.000
H12 0.000
H13 0.000
H14 0.000
H15 0.000
H16 0.000
H17 0.000
H18 0.000
H19 0.000
H20 0.000

Sum of the work: 1.367 eV. Energy above the relaxed shape: 1.194 eV